Conformers, computed (isolated molecules, atoms numbered as in the SMILES, hydrogens last, machine-learned potential, ±0.1 kcal/mol):

CC(=O)C/C=C\C=N\CO

{"conformer": "1", "shape": "C1-C2-C4-C5 -83°; C2-C4-C5-C6 108°; C5-C6-C7-N8 -180°; C7-N8-C9-O10 0°; N8-C9-O10-H21 178°", "relative_energy_kcal_per_mol": 0.00}
{"conformer": "2", "shape": "C1-C2-C4-C5 -74°; C2-C4-C5-C6 -77°; C5-C6-C7-N8 180°; C7-N8-C9-O10 -129°; N8-C9-O10-H21 -47°", "relative_energy_kcal_per_mol": 0.21}
{"conformer": "3", "shape": "C1-C2-C4-C5 -84°; C2-C4-C5-C6 110°; C5-C6-C7-N8 -178°; C7-N8-C9-O10 -125°; N8-C9-O10-H21 -49°", "relative_energy_kcal_per_mol": 0.22}
{"conformer": "4", "shape": "C1-C2-C4-C5 169°; C2-C4-C5-C6 -140°; C5-C6-C7-N8 -179°; C7-N8-C9-O10 126°; N8-C9-O10-H21 46°", "relative_energy_kcal_per_mol": 0.33}
{"conformer": "5", "shape": "C1-C2-C4-C5 172°; C2-C4-C5-C6 -134°; C5-C6-C7-N8 179°; C7-N8-C9-O10 -127°; N8-C9-O10-H21 -47°", "relative_energy_kcal_per_mol": 0.33}

CN(C)c1c[nH]c2cc(C3CC3)ccc12

{"conformer": "1", "shape": "C1-N2-C4-C5 8°; C8-C9-C10-C11 -37°", "relative_energy_kcal_per_mol": 0.00}
{"conformer": "2", "shape": "C1-N2-C4-C5 118°; C8-C9-C10-C11 -37°", "relative_energy_kcal_per_mol": 0.43}
{"conformer": "3", "shape": "C1-N2-C4-C5 -118°; C8-C9-C10-C11 -51°", "relative_energy_kcal_per_mol": 0.49}
{"conformer": "4", "shape": "C1-N2-C4-C5 -116°; C8-C9-C10-C11 -120°", "relative_energy_kcal_per_mol": 2.44}